# Calculated geometry and vibrations of COc1cscc1C(=O)O, C6H6O3S (isolated molecules, Å, at the energy minimum)

16
COc1cscc1C(=O)O
O 0.663 -0.928 2.362
C 1.342 -1.381 1.296
C -0.082 0.128 -0.306
O 2.221 -2.190 1.418
H 2.385 -1.930 -1.237
H -2.553 1.088 -0.314
C 0.947 -0.827 -0.027
C -1.831 1.560 0.353
S 0.947 -0.458 -2.554
H -1.390 2.429 -0.134
C -0.200 0.425 -1.634
O -0.820 0.632 0.719
H -2.319 1.859 1.274
H -0.884 1.102 -2.115
C 1.578 -1.220 -1.175
H -0.006 -0.288 2.076

Vibrational wavenumbers, cm⁻¹: 71, 92, 162, 186, 222, 253, 300, 382, 396, 474, 555, 601, 626, 666, 686, 704, 779, 794, 848, 884, 905, 1033, 1105, 1187, 1188, 1216, 1241, 1260, 1416, 1443, 1463, 1502, 1506, 1517, 1605, 1819, 3036, 3110, 3173, 3260, 3268, 3680
Zero-point energy: 72.4 kcal/mol
Entropy at 298.15 K (vibrations below 60 cm^-1 counted as 60): 398.6 J/(mol K)
Rotational constants (GHz): 1.410, 1.146, 0.635